Calculated conformers (isolated molecules, atoms numbered as in the SMILES, hydrogens last, machine-learned potential, ±0.1 kcal/mol)

CS[C@H]1CCc2cccc(S[C@@H]3CCSCC[C@@H]3F)c21:

conformer	shape	relative energy (kcal/mol)
1	C1-S2-C3-C4 77°; C9-C10-S11-C12 -63°; C10-S11-C12-C13 -70°	0.00
2	C1-S2-C3-C4 -75°; C9-C10-S11-C12 -129°; C10-S11-C12-C13 -174°	0.65
3	C1-S2-C3-C4 -75°; C9-C10-S11-C12 -125°; C10-S11-C12-C13 -165°	1.50
4	C1-S2-C3-C4 76°; C9-C10-S11-C12 -105°; C10-S11-C12-C13 -157°	3.29
5	C1-S2-C3-C4 -60°; C9-C10-S11-C12 -30°; C10-S11-C12-C13 -67°	3.31

CSC[C@]1(/C=N/O)CSC[C@]1(Br)[Si](C)(C)[C@H](Cl)P(C)C:

conformer	shape	relative energy (kcal/mol)
1	C1-S2-C3-C4 107°; S2-C3-C4-C5 66°; C3-C4-C5-N6 4°; C5-N6-O7-H27 178°; C10-C11-Si13-C14 -44°	0.00
2	C1-S2-C3-C4 -86°; S2-C3-C4-C5 62°; C3-C4-C5-N6 -120°; C5-N6-O7-H27 179°; C10-C11-Si13-C14 161°	0.14
3	C1-S2-C3-C4 82°; S2-C3-C4-C5 53°; C3-C4-C5-N6 -136°; C5-N6-O7-H27 -179°; C10-C11-Si13-C14 155°	0.62
4	C1-S2-C3-C4 87°; S2-C3-C4-C5 -42°; C3-C4-C5-N6 -91°; C5-N6-O7-H27 176°; C10-C11-Si13-C14 -47°	2.22
5	C1-S2-C3-C4 -170°; S2-C3-C4-C5 -38°; C3-C4-C5-N6 -97°; C5-N6-O7-H27 179°; C10-C11-Si13-C14 -50°	2.27